**Computed bonds broken and formed (isolated molecules, 298.15 K, bond dissociation enthalpies in kJ/mol, from a machine-learned potential, ±2 kJ/mol)**

N#CCc1ccc(CO)s1 + ClCl (chlorine) -> N#CCc1ccc(Cl)s1 + OCCl; broken C-C in N#CCc1ccc(CO)s1 434.3, Cl-Cl in ClCl (chlorine) 242.0; formed C-Cl in N#CCc1ccc(Cl)s1 406.0, C-Cl in OCCl 348.1; ΔH 676.3 - 754.1 = -77.8 kJ/mol